Geometry and vibrations (calculated, isolated molecules, Å, at the energy minimum):

CC(C)(C)C/N=C/CO, C7H15NO:

24
CC(C)(C)C/N=C/CO
C 0.132 0.860 -0.558
C 2.486 0.966 0.175
H -2.151 1.463 0.454
C 1.575 -1.190 -0.685
C 1.255 0.066 0.119
H -3.747 -0.495 0.803
H 0.456 1.128 -1.567
H 1.653 -0.832 2.046
H 2.395 -1.738 -0.218
H 0.580 0.568 2.120
C -2.134 0.527 -0.114
C 0.837 -0.318 1.536
H -4.178 0.391 -0.655
O -3.255 -1.422 -0.965
H 2.801 1.262 -0.827
H 3.318 0.444 0.648
H 1.877 -0.934 -1.702
N -1.090 0.090 -0.680
C -3.410 -0.251 -0.210
H -2.332 -1.415 -1.255
H -0.026 -0.982 1.524
H 2.286 1.871 0.751
H -0.040 1.789 0.003
H 0.710 -1.848 -0.744

Frequencies (harmonic, cm-1): 48, 70, 87, 201, 222, 231, 260, 274, 279, 314, 348, 376, 411, 452, 460, 513, 727, 762, 855, 912, 942, 953, 955, 962, 966, 1048, 1068, 1079, 1107, 1147, 1224, 1252, 1262, 1294, 1320, 1331, 1360, 1387, 1402, 1403, 1431, 1473, 1485, 1490, 1494, 1494, 1506, 1512, 1513, 1526, 1732, 2969, 3003, 3023, 3025, 3029, 3032, 3033, 3060, 3097, 3100, 3101, 3106, 3114, 3125, 3697
Zero-point energy: 135.0 kcal/mol
Entropy at 298.15 K (vibrations below 60 cm^-1 counted as 60): 426.0 J/(mol K)
Rotational constants (GHz): 3.286, 0.774, 0.742

CC(C)(C)C/N=C\CO, C7H15NO:

24
CC(C)(C)C/N=C\CO
C -1.344 0.370 1.730
C -1.149 -0.489 0.485
H 3.236 0.501 0.427
H -0.736 -2.564 0.010
H 0.137 -0.549 -1.240
H -1.681 -2.333 1.483
H -2.284 -1.044 -1.281
C -2.403 -0.438 -0.381
H -0.222 1.078 -0.661
H -2.176 -0.007 2.327
H 1.616 1.839 -1.679
H -2.628 0.585 -0.687
C 2.302 0.516 -0.134
H 2.228 0.299 -2.258
N 1.262 0.054 0.428
H -1.566 1.404 1.459
H 3.819 2.388 -1.253
C 2.399 1.089 -1.526
O 3.683 1.613 -1.801
C -0.858 -1.931 0.891
H -3.263 -0.821 0.169
C 0.020 0.059 -0.335
H -0.445 0.363 2.345
H 0.055 -1.985 1.481

Frequencies (harmonic, cm-1): 23, 63, 112, 121, 216, 220, 259, 270, 272, 313, 326, 363, 403, 425, 445, 490, 636, 765, 785, 933, 934, 953, 955, 963, 1004, 1016, 1055, 1073, 1089, 1101, 1207, 1212, 1255, 1302, 1330, 1348, 1382, 1397, 1399, 1400, 1410, 1426, 1460, 1484, 1485, 1493, 1497, 1510, 1513, 1528, 1707, 2976, 3016, 3021, 3021, 3024, 3029, 3080, 3093, 3096, 3097, 3097, 3105, 3121, 3124, 3848
Zero-point energy: 134.5 kcal/mol
Entropy at 298.15 K (vibrations below 60 cm^-1 counted as 60): 433.0 J/(mol K)
Rotational constants (GHz): 3.537, 0.677, 0.655

c1ccc2c(c1)CCC[C@@H]1CCCCS[C@@H]21, C15H20S:

36
c1ccc2c(c1)CCC[C@@H]1CCCCS[C@@H]21
H 2.656 1.388 1.139
H 1.590 -1.412 -2.327
H -0.048 -0.334 -1.227
H 2.566 -0.353 1.264
H 2.412 -2.881 -1.825
C -1.613 -1.797 1.306
C 0.789 0.612 0.525
C -1.053 2.355 -0.092
H -1.141 3.322 -0.591
H -0.848 -2.521 1.553
H 1.015 2.727 0.283
C 0.411 1.931 -0.160
C 2.125 -1.881 -1.498
H -4.861 -1.118 1.985
H 4.054 0.853 -0.583
C 3.090 0.356 -0.697
H 2.577 0.886 -1.505
H 0.422 0.647 1.556
C 0.062 -0.575 -0.165
C -3.587 0.030 0.692
H -1.657 1.071 -1.717
H -1.347 2.510 0.949
C -2.323 0.182 0.126
H -3.075 -2.750 2.549
C -2.876 -1.932 1.872
H -2.982 1.896 -0.925
S 0.942 -2.169 -0.162
C 2.314 0.490 0.620
H 3.883 -1.601 -0.316
C -2.040 1.379 -0.740
H -4.358 0.750 0.449
H 0.703 1.875 -1.213
C -1.322 -0.756 0.426
H 4.033 -1.078 -1.986
C 3.361 -1.082 -1.123
C -3.872 -1.019 1.558

Frequencies (harmonic, cm-1): 50, 89, 112, 129, 191, 209, 217, 260, 287, 296, 313, 330, 348, 399, 422, 447, 472, 493, 518, 567, 580, 634, 688, 744, 754, 768, 774, 802, 808, 848, 867, 881, 890, 897, 918, 930, 959, 986, 996, 997, 1028, 1056, 1069, 1079, 1095, 1115, 1121, 1142, 1152, 1178, 1183, 1197, 1215, 1240, 1243, 1252, 1272, 1285, 1289, 1309, 1321, 1330, 1336, 1340, 1368, 1375, 1383, 1388, 1394, 1403, 1410, 1461, 1481, 1483, 1487, 1493, 1494, 1498, 1499, 1528, 1625, 1652, 3007, 3012, 3018, 3019, 3022, 3024, 3029, 3030, 3035, 3058, 3065, 3072, 3076, 3080, 3080, 3094, 3168, 3180, 3192, 3205
Zero-point energy: 199.6 kcal/mol
Entropy at 298.15 K (vibrations below 60 cm^-1 counted as 60): 478.0 J/(mol K)
Rotational constants (GHz): 0.834, 0.373, 0.289

CP(C)CC(=O)C(=O)CCCO, C8H15O3P:

27
CP(C)CC(=O)C(=O)CCCO
H -0.612 -0.425 -1.614
H 0.325 -3.540 1.901
H -2.424 2.510 -1.200
H 2.559 -2.327 1.490
C -0.673 2.915 -0.001
H 0.377 3.159 -0.160
C -0.764 1.706 0.893
H -0.986 -0.833 1.456
H -1.100 -3.482 0.842
H 0.338 -4.365 0.331
H 2.902 -1.192 0.166
O -1.646 1.532 1.703
C -0.011 -3.482 0.865
C -0.796 1.482 -2.100
H -1.164 3.737 0.516
H 2.838 -2.932 -0.156
C 2.404 -2.122 0.429
C 0.080 -0.721 1.269
H -1.245 3.568 -1.968
O -1.177 0.319 -1.373
C -1.356 2.673 -1.355
O 1.443 1.007 0.331
H 0.293 1.552 -2.167
P 0.624 -1.981 0.027
C 0.364 0.671 0.775
H 0.613 -0.874 2.212
H -1.205 1.443 -3.113

Frequencies (harmonic, cm-1): 45, 61, 75, 79, 106, 150, 154, 188, 194, 209, 219, 234, 266, 280, 312, 381, 426, 478, 516, 539, 550, 682, 713, 726, 738, 785, 812, 842, 855, 893, 912, 933, 944, 974, 987, 1046, 1097, 1104, 1136, 1175, 1210, 1241, 1294, 1303, 1318, 1327, 1333, 1373, 1386, 1445, 1452, 1466, 1470, 1476, 1479, 1484, 1486, 1525, 1743, 1765, 3017, 3026, 3029, 3036, 3048, 3066, 3069, 3102, 3114, 3116, 3124, 3129, 3131, 3144, 3737
Zero-point energy: 140.5 kcal/mol
Entropy at 298.15 K (vibrations below 60 cm^-1 counted as 60): 505.9 J/(mol K)
Rotational constants (GHz): 1.374, 0.492, 0.466

C#CCCSCP(C)C, C7H13PS:

22
C#CCCSCP(C)C
H 0.998 -2.066 2.678
H -1.072 5.369 -1.596
H -0.524 -1.655 3.492
P -0.658 -1.096 1.135
H 1.295 1.983 -0.713
H -1.821 -3.214 1.335
H -0.125 -3.480 0.880
H 0.616 -0.378 3.079
C 0.197 -1.327 2.745
C 0.683 2.080 -1.611
H 1.511 -1.709 0.159
C -0.333 0.939 -1.678
H -0.902 1.001 -2.605
C 0.020 3.382 -1.603
S 0.435 -0.694 -1.676
C 0.840 -0.851 0.080
H -1.039 0.999 -0.850
C -1.001 -2.848 0.719
H -1.303 -2.914 -0.326
H 1.359 2.013 -2.463
C -0.565 4.436 -1.599
H 1.389 0.029 0.417

Frequencies (harmonic, cm-1): 33, 41, 65, 118, 140, 150, 187, 200, 208, 268, 290, 302, 324, 350, 466, 648, 655, 659, 696, 725, 734, 748, 783, 794, 830, 888, 926, 954, 965, 998, 1046, 1128, 1175, 1198, 1257, 1314, 1316, 1329, 1354, 1430, 1467, 1468, 1470, 1476, 1482, 1484, 2173, 3022, 3025, 3031, 3052, 3066, 3091, 3094, 3111, 3114, 3125, 3126, 3132, 3461
Zero-point energy: 113.2 kcal/mol
Entropy at 298.15 K (vibrations below 60 cm^-1 counted as 60): 467.9 J/(mol K)
Rotational constants (GHz): 1.973, 0.529, 0.464

CC(=O)O[C@@H](O)[C@H](O)Cc1cccs1, C9H12O4S:

26
CC(=O)O[C@@H](O)[C@H](O)Cc1cccs1
H -2.177 -3.399 -1.174
H -0.083 3.009 -1.175
H -0.867 0.758 0.285
C 0.084 0.088 2.538
C -0.853 -0.629 -2.547
O 0.793 0.462 1.455
H 1.816 -0.433 3.653
H 2.037 -0.384 -0.722
O -0.192 2.542 1.050
H 1.857 1.952 -0.364
C 0.060 1.277 0.530
C 0.854 -0.868 3.392
H -0.866 0.182 -3.259
C -1.846 -1.643 -2.461
C -1.599 -2.536 -1.458
C 0.136 -0.767 -1.612
O 0.252 2.237 -1.641
S -0.158 -2.144 -0.620
H -0.891 2.437 1.704
H 1.803 0.370 -2.292
C 1.310 0.127 -1.351
O -1.032 0.492 2.761
H 0.285 -1.095 4.286
H -2.702 -1.709 -3.114
H 1.042 -1.778 2.825
C 0.940 1.450 -0.690

Frequencies (harmonic, cm-1): 30, 37, 54, 76, 104, 109, 127, 157, 209, 248, 291, 333, 361, 418, 426, 462, 491, 536, 541, 563, 577, 624, 650, 694, 706, 742, 759, 853, 866, 894, 918, 922, 976, 1002, 1052, 1054, 1075, 1081, 1097, 1110, 1143, 1180, 1228, 1233, 1279, 1290, 1304, 1367, 1378, 1395, 1400, 1421, 1425, 1473, 1479, 1481, 1487, 1491, 1580, 1789, 3019, 3065, 3065, 3087, 3115, 3141, 3184, 3215, 3229, 3256, 3795, 3810
Zero-point energy: 128.7 kcal/mol
Entropy at 298.15 K (vibrations below 60 cm^-1 counted as 60): 503.4 J/(mol K)
Rotational constants (GHz): 0.808, 0.507, 0.376